Tautomeric equilibria, computed (isolated molecules, 298.15 K, ±0.2 to 0.8 kcal/mol):

tautomer A,tautomer B,ΔH (A to B) (kcal/mol),ΔG (A to B) (kcal/mol),B at equilibrium (%)
CCC(N)C(=O)NCCc1ccccc1,CCC(N)=C(O)NCCc1ccccc1,23.2,23.3,<1
CCC(N)C(=O)NCCc1ccccc1,CCC(N)C(O)=NCCc1ccccc1,13.3,13.4,<1
CCC(N)C(=O)NCCc1ccccc1,CC=C(N)C(O)NCCc1ccccc1,25.4,24.7,<1
CCC(N)C(=O)NCCc1ccccc1,CCC(=N)C(O)NCCc1ccccc1,21.8,21.8,<1
N#Cc1ccc(C(Cc2ccncc2)N=O)cc1,N#Cc1ccc(C(Cc2ccncc2)=NO)cc1,-18.6,-17.9,>99
O=Cc1c[nH]c(C=O)n1,O=CC1=NC(=CO)C=N1,19.6,19.6,<1
O=Cc1c[nH]c(C=O)n1,O=Cc1cnc(C=O)[nH]1,-0.3,-0.3,61
O=Cc1c[nH]c(C=O)n1,O=CC1=NC(=CO)N=C1,17.0,17.2,<1
O=Cc1c[nH]c(C=O)n1,O=CC1=NC(C=O)C=N1,29.5,28.5,<1
O=C(O)CCSCCO,OCCSCC=C(O)O,22.7,23.3,<1
CC(=O)C1=CC(=O)OC1=O,C=C(O)C1=CC(=O)OC1=O,6.3,6.9,<1
C=CC=COC(C)=O,C=CC=COC(=C)O,26.0,26.4,<1
NC(=S)CF,N=C(S)CF,11.3,11.0,<1
NC(=S)CF,NC(S)=CF,18.9,18.7,<1
O=[N+]([O-])CPCl,[O-][N+](O)=CPCl,10.4,10.1,<1
O=CCC(=O)C(O)CCO,O=CC=C(O)C(O)CCO,-1.7,-0.9,82
O=CCC(=O)C(O)CCO,O=CCC(O)C(O)=CCO,9.6,9.9,<1
O=CCC(=O)C(O)CCO,O=CCC(O)=C(O)CCO,6.9,6.7,<1
O=CCC(=O)C(O)CCO,O=CCC(O)C(=O)CCO,0.2,-0.1,55
O=CCOCCO,OC=COCCO,4.8,4.2,<1
COc1c[nH]c(O)n1,COc1c[nH]c(=O)[nH]1,-6.8,-6.9,>99
COc1c[nH]c(O)n1,COc1cnc(O)[nH]1,2.3,2.6,1
COC(=O)C(NC(=O)c1ccccc1)C(=O)O,COC(O)=C(NC(=O)c1ccccc1)C(=O)O,12.9,13.3,<1
COC(=O)C(NC(=O)c1ccccc1)C(=O)O,COC(=O)C(N=C(O)c1ccccc1)=C(O)O,18.3,19.1,<1
COC(=O)C(NC(=O)c1ccccc1)C(=O)O,COC(O)=C(N=C(O)c1ccccc1)C(=O)O,24.0,24.3,<1
COC(=O)C(NC(=O)c1ccccc1)C(=O)O,COC(=O)C(NC(=O)c1ccccc1)=C(O)O,13.0,12.9,<1